# Reaction thermochemistry, calculated (gas phase, 298.15 K, from a machine-learned potential, ±0.03 eV)

reaction: type, reaction enthalpy (eV)
CC(=O)OC(Cl)OC(=O)O + Cl ⇌ CC(=O)OCOC(=O)O + ClCl: reverse of the chlorination of a saturated carbon, 1.179
COC(=O)OCOC(C)=O + O ⇌ CC(=O)OCOC(=O)O + CO: reverse of the esterification with methanol, 0.212
CC(=O)OCO + O=C(O)O ⇌ CC(=O)OCOC(=O)O + O: reverse of the hydrolysis of the C(=O)-O bond, 0.088
CC(=O)O + O=C(O)OCO ⇌ CC(=O)OCOC(=O)O + O: reverse of the hydrolysis of the C(=O)-O bond, 0.089
COC(=O)OCC(C)C + O ⇌ CC(C)COC(=O)O + CO: reverse of the esterification with methanol, 0.198
CC(C)C(Cl)OC(=O)O + Cl ⇌ CC(C)COC(=O)O + ClCl: reverse of the chlorination of a saturated carbon, 1.311
CC(C)C + COC(=O)O ⇌ CC(C)COC(=O)O + C: reverse of the exchange of groups with methane, -0.242
CNC(=O)OCC(C)C + O ⇌ CC(C)COC(=O)O + CN: reverse of the condensation of the acid with methylamine, 0.374
CCOC(=O)OC + O ⇌ CCOC(=O)O + CO: reverse of the esterification with methanol, 0.197
CCO + O=C(O)O ⇌ CCOC(=O)O + O: reverse of the hydrolysis of the C(=O)-O bond, -0.208
CC(Cl)OC(=O)O + Cl ⇌ CCOC(=O)O + ClCl: reverse of the chlorination of a saturated carbon, 1.307
CCOC(=O)NC + O ⇌ CCOC(=O)O + CN: reverse of the condensation of the acid with methylamine, 0.370
COC(=O)OCS(C)(=O)=O + O ⇌ CS(=O)(=O)COC(=O)O + CO: reverse of the esterification with methanol, 0.228
CS(=O)(=O)C(Cl)OC(=O)O + Cl ⇌ CS(=O)(=O)COC(=O)O + ClCl: reverse of the chlorination of a saturated carbon, 1.027
O=C(O)OCS(=O)(=O)CCl + Cl ⇌ CS(=O)(=O)COC(=O)O + ClCl: reverse of the chlorination of a saturated carbon, 0.982
CS(=O)(=O)CO + O=C(O)O ⇌ CS(=O)(=O)COC(=O)O + O: reverse of the hydrolysis of the C(=O)-O bond, 0.073
CS(=O)C(Cl)OC(=O)O + Cl ⇌ CS(=O)COC(=O)O + ClCl: reverse of the chlorination of a saturated carbon, 1.205
CS(=O)CO + O=C(O)O ⇌ CS(=O)COC(=O)O + O: reverse of the hydrolysis of the C(=O)-O bond, 0.108
O=C(O)OCS(=O)CCl + Cl ⇌ CS(=O)COC(=O)O + ClCl: reverse of the chlorination of a saturated carbon, 1.096
CNC(=O)OCS(C)=O + O ⇌ CS(=O)COC(=O)O + CN: reverse of the condensation of the acid with methylamine, 0.436
C[Si](C)(CCl)COC(=O)O + Cl ⇌ C[Si](C)(C)COC(=O)O + ClCl: reverse of the chlorination of a saturated carbon, 1.097
C[Si](C)(C)C(Cl)OC(=O)O + Cl ⇌ C[Si](C)(C)COC(=O)O + ClCl: reverse of the chlorination of a saturated carbon, 1.310
COC(=O)OC[Si](C)(C)C + O ⇌ C[Si](C)(C)COC(=O)O + CO: reverse of the esterification with methanol, 0.197
C[Si](C)(C)CO + O=C(O)O ⇌ C[Si](C)(C)COC(=O)O + O: reverse of the hydrolysis of the C(=O)-O bond, -0.234
Cc1ccc(CO)cc1 + O=C(O)O ⇌ Cc1ccc(COC(=O)O)cc1 + O: reverse of the hydrolysis of the C(=O)-O bond, -0.184
Cc1ccc(COC(=O)O)c(Cl)c1 + Cl ⇌ Cc1ccc(COC(=O)O)cc1 + ClCl: reverse of the chlorination of the aromatic ring, 1.270
Cc1ccc(COC(=O)O)c([N+](=O)[O-])c1 + O ⇌ Cc1ccc(COC(=O)O)cc1 + O[N+](=O)[O-]: reverse of the nitration of the aromatic ring with nitric acid, 1.223
Cc1ccc(COC(=O)O)cc1Cl + Cl ⇌ Cc1ccc(COC(=O)O)cc1 + ClCl: reverse of the chlorination of the aromatic ring, 1.304
CC#N + CCOC(=O)O ⇌ N#CCCOC(=O)O + C: reverse of the exchange of groups with methane, 0.021
NC(=O)CCOC(=O)O ⇌ N#CCCOC(=O)O + O: reverse of the addition of water to the C≡N bond, 0.801
COC(=O)OCCC#N + O ⇌ N#CCCOC(=O)O + CO: reverse of the esterification with methanol, 0.214
CCC#N + COC(=O)O ⇌ N#CCCOC(=O)O + C: reverse of the exchange of groups with methane, -0.140
CNC(=O)OCN + O ⇌ NCOC(=O)O + CN: reverse of the condensation of the acid with methylamine, 0.388
NC(Cl)OC(=O)O + Cl ⇌ NCOC(=O)O + ClCl: reverse of the chlorination of a saturated carbon, 1.269
COC(=O)OCN + O ⇌ NCOC(=O)O + CO: reverse of the esterification with methanol, 0.195
NCO + O=C(O)O ⇌ NCOC(=O)O + O: reverse of the hydrolysis of the C(=O)-O bond, -0.183
Nc1ccc(COC(=O)O)cc1[N+](=O)[O-] + O ⇌ Nc1ccc(COC(=O)O)cc1 + O[N+](=O)[O-]: reverse of the nitration of the aromatic ring with nitric acid, 1.390
Nc1ccc(COC(=O)O)cc1Cl + Cl ⇌ Nc1ccc(COC(=O)O)cc1 + ClCl: reverse of the chlorination of the aromatic ring, 1.318
COC(=O)O + Cc1ccc(N)cc1 ⇌ Nc1ccc(COC(=O)O)cc1 + C: reverse of the exchange of groups with methane, -0.222
COC(=O)OCc1ccc(N)cc1 + O ⇌ Nc1ccc(COC(=O)O)cc1 + CO: reverse of the esterification with methanol, 0.199
CCOC(=O)O + FC(F)F ⇌ O=C(O)OCC(F)(F)F + C: reverse of the exchange of groups with methane, -0.128
CNC(=O)OCC(F)(F)F + O ⇌ O=C(O)OCC(F)(F)F + CN: reverse of the condensation of the acid with methylamine, 0.448
O=C(O)OC(Cl)C(F)(F)F + Cl ⇌ O=C(O)OCC(F)(F)F + ClCl: reverse of the chlorination of a saturated carbon, 1.095
O=C(O)O + OCC(F)(F)F ⇌ O=C(O)OCC(F)(F)F + O: reverse of the hydrolysis of the C(=O)-O bond, -0.028
O=C(O)OC(Cl)C(F)F + Cl ⇌ O=C(O)OCC(F)F + ClCl: reverse of the chlorination of a saturated carbon, 1.163
O=C(O)O + OCC(F)F ⇌ O=C(O)OCC(F)F + O: reverse of the hydrolysis of the C(=O)-O bond, -0.058
CNC(=O)OCC(F)F + O ⇌ O=C(O)OCC(F)F + CN: reverse of the condensation of the acid with methylamine, 0.439
COC(=O)OCC(F)F + O ⇌ O=C(O)OCC(F)F + CO: reverse of the esterification with methanol, 0.214